Electron affinities of radicals (computed, gas phase, 298.15 K, ±0.018 eV):

| radical | anion | electron affinity (eV) |
| --- | --- | --- |
| [O]c1cc(S)[nH]n1 | [O-]c1cc(S)[nH]n1 | 2.236 |
| Oc1cc([S])[nH]n1 | Oc1cc([S-])[nH]n1 | 2.568 |
| OC1=N[N]C(S)=C1 | Oc1cc(S)[n-]n1 | 2.656 |
| [O]c1cc[nH]n1 | [O-]c1cc[nH]n1 | 1.957 |
| OC1=N[N]C=C1 | Oc1cc[n-]n1 | 2.599 |
| [S]c1ccn[nH]1 | [S-]c1ccn[nH]1 | 2.495 |
| SC1=CC=N[N]1 | Sc1ccn[n-]1 | 2.842 |